## Calculated conformers (isolated molecules, atoms numbered as in the SMILES, hydrogens last, from a machine-learned potential, ±0.4 kJ/mol)

### CS(=O)(=O)C(=N)C[N+](=O)[O-]

| conformer | shape | ΔE (kJ/mol) |
| --- | --- | --- |
| 1 | C1-S2-C5-N6 -110°; S2-C5-C7-N8 -85°; C5-C7-N8-O9 2°; hydrogen bond N6-H···O3 2.22 Å | 0.00 |
| 2 | C1-S2-C5-N6 125°; S2-C5-C7-N8 -45°; C5-C7-N8-O9 -79°; hydrogen bond N6-H···O4 2.22 Å | 12.40 |
| 3 | C1-S2-C5-N6 -47°; S2-C5-C7-N8 -76°; C5-C7-N8-O9 -18° | 13.55 |

### CS(=O)(=O)C(=N)C[SiH3]

| conformer | shape | ΔE (kJ/mol) |
| --- | --- | --- |
| 1 | C1-S2-C5-N6 -1°; S2-C5-C7-Si8 71° | 0.00 |
| 2 | C1-S2-C5-N6 -113°; S2-C5-C7-Si8 72°; hydrogen bond N6-H···O3 2.23 Å | 1.56 |
| 3 | C1-S2-C5-N6 110°; S2-C5-C7-Si8 -99°; hydrogen bond N6-H···O3 2.23 Å | 1.57 |
| 4 | C1-S2-C5-N6 -116°; S2-C5-C7-Si8 -109°; hydrogen bond N6-H···O3 2.21 Å | 1.99 |

### CS(=O)(=O)C(=N)Cc1ccccc1

| conformer | shape | ΔE (kJ/mol) |
| --- | --- | --- |
| 1 | C1-S2-C5-N6 103°; S2-C5-C7-C8 65°; C5-C7-C8-C9 -111°; hydrogen bond N6-H···O4 2.23 Å | 0.00 |
| 2 | C1-S2-C5-N6 0°; S2-C5-C7-C8 180°; C5-C7-C8-C9 -86° | 0.39 |

### CS(=O)(=O)CC(=N)CF

| conformer | shape | ΔE (kJ/mol) |
| --- | --- | --- |
| 1 | C1-S2-C5-C6 70°; S2-C5-C6-N7 -90°; C5-C6-C8-F9 -178° | 0.00 |
| 2 | C1-S2-C5-C6 170°; S2-C5-C6-N7 -127°; C5-C6-C8-F9 172° | 12.33 |
| 3 | C1-S2-C5-C6 -58°; S2-C5-C6-N7 -55°; C5-C6-C8-F9 -47°; hydrogen bond N7-H···O4 2.30 Å | 12.68 |

### C[S@](=O)C(=N)CC(F)(F)F

| conformer | shape | ΔE (kJ/mol) |
| --- | --- | --- |
| 1 | C1-S2-C4-N5 114°; S2-C4-C6-C7 -48°; C4-C6-C7-F8 -52°; hydrogen bond N5-H···O3 2.04 Å | 0.00 |
| 2 | C1-S2-C4-N5 101°; S2-C4-C6-C7 59°; C4-C6-C7-F8 174°; hydrogen bond N5-H···O3 2.05 Å | 3.47 |
| 3 | C1-S2-C4-N5 -74°; S2-C4-C6-C7 -119°; C4-C6-C7-F8 178° | 12.56 |
| 4 | C1-S2-C4-N5 -54°; S2-C4-C6-C7 100°; C4-C6-C7-F8 -178° | 15.28 |
| 5 | C1-S2-C4-N5 -85°; S2-C4-C6-C7 -110°; C4-C6-C7-F8 -62° | 16.72 |

### C[S@](=O)C(=N)CCF

| conformer | shape | ΔE (kJ/mol) |
| --- | --- | --- |
| 1 | C1-S2-C4-N5 110°; S2-C4-C6-C7 125°; C4-C6-C7-F8 -68°; hydrogen bond N5-H···O3 2.10 Å | 0.00 |
| 2 | C1-S2-C4-N5 113°; S2-C4-C6-C7 -166°; C4-C6-C7-F8 179°; hydrogen bond N5-H···O3 2.08 Å | 1.89 |
| 3 | C1-S2-C4-N5 110°; S2-C4-C6-C7 130°; C4-C6-C7-F8 -179°; hydrogen bond N5-H···O3 2.10 Å | 5.45 |
| 4 | C1-S2-C4-N5 -70°; S2-C4-C6-C7 -73°; C4-C6-C7-F8 -57° | 14.74 |
| 5 | C1-S2-C4-N5 -63°; S2-C4-C6-C7 77°; C4-C6-C7-F8 63° | 16.75 |